Conformers of C=C[C@H](SC)S/C=C\C(F)(F)F (calculated, isolated molecules, atoms numbered as in the SMILES, hydrogens last, ±0.004 eV)

conformer: shape | energy above the lowest (eV)
- 1: C1-C2-C3-S4 8°; C2-C3-S4-C5 174°; C2-C3-S6-C7 64°; C3-S6-C7-C8 -178°; C7-C8-C9-F10 121° | 0.000
- 2: C1-C2-C3-S4 108°; C2-C3-S4-C5 -64°; C2-C3-S6-C7 -178°; C3-S6-C7-C8 176°; C7-C8-C9-F10 2° | 0.011
- 3: C1-C2-C3-S4 -123°; C2-C3-S4-C5 171°; C2-C3-S6-C7 -68°; C3-S6-C7-C8 -176°; C7-C8-C9-F10 -120° | 0.030
- 4: C1-C2-C3-S4 -118°; C2-C3-S4-C5 -63°; C2-C3-S6-C7 179°; C3-S6-C7-C8 177°; C7-C8-C9-F10 -1° | 0.046
- 5: C1-C2-C3-S4 -114°; C2-C3-S4-C5 71°; C2-C3-S6-C7 -175°; C3-S6-C7-C8 175°; C7-C8-C9-F10 -172° | 0.063